Computed conformers (gas phase, atoms numbered as in the SMILES, hydrogens last, from a machine-learned potential, ±0.4 kJ/mol):

COC(=O)[C@H]1C[C@H](OC)[C@@](C#N)(N(C)C)[C@@H]1S(C)(=O)=O

| conformer | shape | ΔE (kJ/mol) |
| --- | --- | --- |
| 1 | C1-O2-C3-O4 -2°; O2-C3-C5-C6 96°; C6-C7-O8-C9 85°; C7-C10-N13-C14 -55°; C10-C16-S17-C18 -58° | 0.00 |
| 2 | C1-O2-C3-O4 3°; O2-C3-C5-C6 -87°; C6-C7-O8-C9 140°; C7-C10-N13-C14 -178°; C10-C16-S17-C18 -61° | 2.46 |
| 3 | C1-O2-C3-O4 3°; O2-C3-C5-C6 -91°; C6-C7-O8-C9 83°; C7-C10-N13-C14 -55°; C10-C16-S17-C18 -59° | 4.00 |

COC(=O)[C@H]1C[C@@H](OC)[C@](C#N)(N(C)C)[C@H]1S(C)(=O)=O

| conformer | shape | ΔE (kJ/mol) |
| --- | --- | --- |
| 1 | C1-O2-C3-O4 -9°; O2-C3-C5-C6 152°; C6-C7-O8-C9 -167°; C7-C10-N13-C14 169°; C10-C16-S17-C18 68° | 0.00 |
| 2 | C1-O2-C3-O4 -9°; O2-C3-C5-C6 -177°; C6-C7-O8-C9 -153°; C7-C10-N13-C14 68°; C10-C16-S17-C18 -85° | 4.72 |
| 3 | C1-O2-C3-O4 -4°; O2-C3-C5-C6 103°; C6-C7-O8-C9 -67°; C7-C10-N13-C14 66°; C10-C16-S17-C18 37° | 5.86 |
| 4 | C1-O2-C3-O4 8°; O2-C3-C5-C6 -24°; C6-C7-O8-C9 -150°; C7-C10-N13-C14 -171°; C10-C16-S17-C18 57° | 6.25 |
| 5 | C1-O2-C3-O4 7°; O2-C3-C5-C6 -1°; C6-C7-O8-C9 -74°; C7-C10-N13-C14 54°; C10-C16-S17-C18 -149° | 6.74 |